# Conformers (calculated, isolated molecules, atoms numbered as in the SMILES, hydrogens last, machine-learned potential, ±0.4 kJ/mol)

## C=CCc1ccc(C(F)(F)F)cc1

conformer: shape | energy above the lowest (kJ/mol)
- 1: C1-C2-C3-C4 0°; C2-C3-C4-C5 -89°; C6-C7-C8-F9 151° | 0.0
- 2: C1-C2-C3-C4 0°; C2-C3-C4-C5 89°; C6-C7-C8-F9 -89° | 0.1
- 3: C1-C2-C3-C4 -120°; C2-C3-C4-C5 -102°; C6-C7-C8-F9 -150° | 0.9
- 4: C1-C2-C3-C4 120°; C2-C3-C4-C5 84°; C6-C7-C8-F9 -39° | 1.7

## CC#C/C=C/CC#CC

conformer: shape; energy above the lowest (kJ/mol)
- 1: C4-C5-C6-C7 0°; 0.0
- 2: C4-C5-C6-C7 -122°; 3.3
- 3: C4-C5-C6-C7 123°; 3.4

19
CC#C/C=C/CC#CC conformer 1, 0.0 kJ/mol
C 2.677 0.738 3.718
C 1.837 0.620 2.530
C 1.142 0.526 1.546
C 0.322 0.376 0.390
C -0.071 1.403 -0.371
C -0.934 1.284 -1.596
C -1.342 -0.080 -1.923
C -1.676 -1.209 -2.185
C -2.087 -2.571 -2.513
H 2.079 0.643 4.623
H 3.179 1.703 3.742
H 3.436 -0.041 3.731
H 0.010 -0.628 0.126
H 0.239 2.407 -0.109
H -1.824 1.904 -1.463
H -0.399 1.714 -2.447
H -1.419 -3.008 -3.253
H -3.097 -2.580 -2.919
H -2.073 -3.202 -1.627

19
CC#C/C=C/CC#CC conformer 2, 3.3 kJ/mol
C 2.108 -3.797 -2.018
C 1.714 -2.768 -1.063
C 1.380 -1.913 -0.276
C 0.985 -0.932 0.680
C 0.751 0.350 0.376
C 0.336 1.375 1.392
C -0.938 2.007 1.038
C -1.987 2.507 0.719
C -3.264 3.107 0.341
H 3.008 -4.310 -1.683
H 2.310 -3.360 -2.995
H 1.319 -4.537 -2.133
H 0.869 -1.266 1.705
H 0.853 0.686 -0.649
H 0.257 0.907 2.374
H 1.104 2.148 1.468
H -3.766 3.524 1.211
H -3.117 3.908 -0.382
H -3.921 2.363 -0.106

19
CC#C/C=C/CC#CC conformer 3, 3.4 kJ/mol
C -4.512 -0.575 1.490
C -3.342 -0.148 0.731
C -2.365 0.202 0.111
C -1.227 0.648 -0.621
C -0.165 -0.122 -0.886
C 1.028 0.358 -1.660
C 2.268 0.218 -0.892
C 3.270 0.091 -0.232
C 4.481 -0.053 0.569
H -4.590 -1.660 1.505
H -5.424 -0.174 1.050
H -4.451 -0.224 2.519
H -1.239 1.676 -0.967
H -0.141 -1.144 -0.529
H 0.885 1.400 -1.947
H 1.120 -0.217 -2.584
H 4.659 -1.098 0.817
H 5.349 0.319 0.028
H 4.395 0.505 1.499

## CC#C/C=C\CC(N)=O

conformer: shape | energy above the lowest (kJ/mol)
- 1: C4-C5-C6-C7 -94°; C5-C6-C7-N8 79°; C6-C7-N8-H17 -13° | 0.0
- 2: C4-C5-C6-C7 -94°; C5-C6-C7-N8 78°; C6-C7-N8-H17 -169° | 0.0
- 3: C4-C5-C6-C7 -101°; C5-C6-C7-N8 35°; C6-C7-N8-H17 172° | 2.4
- 4: C4-C5-C6-C7 -103°; C5-C6-C7-N8 36°; C6-C7-N8-H17 4° | 2.4
- 5: C4-C5-C6-C7 -103°; C5-C6-C7-N8 37°; C6-C7-N8-H17 172° | 2.4

18
CC#C/C=C\CC(N)=O conformer 1, 0.0 kJ/mol
C 2.305 -2.097 -0.818
C 1.229 -1.584 0.024
C 0.327 -1.180 0.722
C -0.724 -0.672 1.543
C -1.656 0.184 1.097
C -1.709 0.711 -0.305
C -0.975 2.042 -0.405
N 0.381 1.927 -0.470
O -1.550 3.111 -0.431
H 2.323 -1.583 -1.777
H 2.168 -3.161 -1.005
H 3.271 -1.959 -0.336
H -0.740 -0.993 2.576
H -2.398 0.549 1.794
H -2.736 0.892 -0.610
H -1.249 -0.006 -0.985
H 0.819 1.049 -0.250
H 0.915 2.771 -0.363

18
CC#C/C=C\CC(N)=O conformer 2, 0.0 kJ/mol
C 0.264 3.139 0.648
C 0.788 1.813 0.336
C 1.231 0.721 0.060
C 1.726 -0.583 -0.241
C 0.975 -1.538 -0.813
C -0.459 -1.355 -1.208
C -1.390 -1.824 -0.097
N -1.511 -0.946 0.937
O -1.979 -2.885 -0.136
H 0.713 3.526 1.560
H 0.481 3.836 -0.160
H -0.815 3.105 0.784
H 2.751 -0.797 0.030
H 1.416 -2.513 -0.974
H -0.651 -0.303 -1.418
H -0.693 -1.948 -2.088
H -1.976 -1.274 1.764
H -0.869 -0.175 1.017

18
CC#C/C=C\CC(N)=O conformer 3, 2.4 kJ/mol
C -1.883 -0.270 -2.804
C -1.527 -0.546 -1.417
C -1.234 -0.767 -0.265
C -0.876 -1.048 1.087
C -0.110 -0.240 1.839
C 0.467 1.057 1.372
C 1.939 0.999 0.979
N 2.335 -0.157 0.388
O 2.691 1.935 1.163
H -2.469 0.645 -2.874
H -2.472 -1.085 -3.220
H -0.990 -0.147 -3.414
H -1.245 -1.973 1.509
H 0.124 -0.554 2.848
H -0.076 1.407 0.492
H 0.391 1.821 2.142
H 3.262 -0.198 0.007
H 1.673 -0.878 0.169

18
CC#C/C=C\CC(N)=O conformer 4, 2.4 kJ/mol
C -0.900 -2.491 2.133
C -0.930 -1.138 1.589
C -0.962 -0.019 1.130
C -0.978 1.308 0.608
C -0.608 1.623 -0.643
C -0.140 0.635 -1.663
C 1.368 0.603 -1.880
N 2.118 0.811 -0.768
O 1.856 0.382 -2.970
H -1.358 -2.518 3.120
H -1.445 -3.175 1.485
H 0.124 -2.849 2.220
H -1.301 2.094 1.279
H -0.632 2.665 -0.936
H -0.435 -0.372 -1.363
H -0.579 0.839 -2.637
H 1.690 0.914 0.133
H 3.111 0.689 -0.839

## CC#C/C=C\CCC(=O)O

- 1: C4-C5-C6-C7 105°; C5-C6-C7-C8 67°; C6-C7-C8-O9 9°; C7-C8-O10-H20 -179° | 0.0
- 2: C4-C5-C6-C7 -105°; C5-C6-C7-C8 -67°; C6-C7-C8-O9 -8°; C7-C8-O10-H20 179° | 0.0
- 3: C4-C5-C6-C7 -111°; C5-C6-C7-C8 -68°; C6-C7-C8-O9 -8°; C7-C8-O10-H20 179° | 0.1
- 4: C4-C5-C6-C7 -109°; C5-C6-C7-C8 -177°; C6-C7-C8-O9 5°; C7-C8-O10-H20 -180° | 1.7
- 5: C4-C5-C6-C7 104°; C5-C6-C7-C8 178°; C6-C7-C8-O9 -2°; C7-C8-O10-H20 -180° | 1.8

## CC#C/C=C/CNC(C)=O

- 1: C4-C5-C6-N7 -120°; C5-C6-N7-C8 -121°; C6-N7-C8-C9 179° | 0.0
- 2: C4-C5-C6-N7 -120°; C5-C6-N7-C8 -113°; C6-N7-C8-C9 178° | 0.0
- 3: C4-C5-C6-N7 -119°; C5-C6-N7-C8 -97°; C6-N7-C8-C9 173° | 0.1
- 4: C4-C5-C6-N7 121°; C5-C6-N7-C8 89°; C6-N7-C8-C9 -174° | 0.2
- 5: C4-C5-C6-N7 109°; C5-C6-N7-C8 -84°; C6-N7-C8-C9 175° | 3.2

## CC#C/C=C\CNC(C)=O

- 1: C4-C5-C6-N7 -118°; C5-C6-N7-C8 -81°; C6-N7-C8-C9 176° | 0.0
- 2: C4-C5-C6-N7 120°; C5-C6-N7-C8 81°; C6-N7-C8-C9 -175° | 0.0
- 3: C4-C5-C6-N7 -122°; C5-C6-N7-C8 -82°; C6-N7-C8-C9 174° | 0.0
- 4: C4-C5-C6-N7 -116°; C5-C6-N7-C8 -86°; C6-N7-C8-C9 176° | 0.1
- 5: C4-C5-C6-N7 -117°; C5-C6-N7-C8 -80°; C6-N7-C8-C9 175° | 0.1